Calculated positions (Å), relaxed positions (Å), forces (eV/Å, ±0.009) and work on the way back, half of force times distance (eV), distorted molecules. Atoms in the order of the SMILES, hydrogens last

**CC(=O)[C@@H]1C[C@@H]1/C=C/C(C)C**

atom x y z x0 y0 z0 Fx Fy Fz work
C1 0.647 -3.522 0.335 0.647 -3.522 0.335 0.004 0.009 -0.009 0.000
C2 1.371 -2.212 0.171 1.371 -2.212 0.171 0.020 -0.014 0.108 0.000
O3 1.837 -1.614 1.120 1.837 -1.614 1.120 0.010 -0.050 -0.028 0.000
C4 1.459 -1.688 -1.216 1.459 -1.688 -1.216 -0.027 0.126 0.023 0.000
C5 2.420 -0.573 -1.514 2.420 -0.573 -1.514 0.010 0.017 0.076 0.000
C6 0.961 -0.258 -1.492 0.961 -0.258 -1.492 -0.375 0.187 -0.193 0.000
C7 0.380 0.566 -0.417 0.380 0.566 -0.417 7.081 -4.715 2.184 0.000
C8 -0.554 1.334 -0.306 -0.695 1.336 -0.600 -8.592 3.225 -9.454 1.999
C9 -1.353 2.202 0.437 -1.353 2.202 0.437 -0.387 1.514 3.417 0.000
C10 -0.648 2.181 1.784 -0.648 2.181 1.784 -0.449 0.779 1.246 0.000
C11 -2.820 1.799 0.590 -2.820 1.799 0.590 0.117 -0.268 -0.224 0.000
H12 1.171 -4.303 -0.219 1.171 -4.303 -0.219 0.000 -0.004 -0.001 0.000
H13 0.592 -3.788 1.386 0.592 -3.788 1.386 0.005 0.002 -0.006 0.000
H14 -0.354 -3.443 -0.088 -0.354 -3.443 -0.088 -0.016 -0.004 -0.003 0.000
H15 1.246 -2.401 -2.001 1.246 -2.401 -2.001 -0.022 0.020 0.006 0.000
H16 2.929 -0.595 -2.466 2.929 -0.595 -2.466 -0.029 0.028 0.006 0.000
H17 2.998 -0.235 -0.666 2.998 -0.235 -0.666 -0.013 -0.014 -0.008 0.000
H18 0.476 -0.155 -2.453 0.476 -0.155 -2.453 -0.075 0.069 0.001 0.000
H19 0.875 0.526 0.544 0.875 0.526 0.544 1.025 -0.708 0.194 0.000
H20 -1.167 1.344 -1.580 -1.167 1.344 -1.580 1.269 0.009 2.771 0.000
H21 -1.335 3.230 0.058 -1.335 3.230 0.058 0.206 -0.250 -0.223 0.000
H22 -1.158 2.840 2.485 -1.158 2.840 2.485 0.103 0.000 0.202 0.000
H23 0.388 2.508 1.702 0.388 2.508 1.702 -0.020 0.016 -0.026 0.000
H24 -0.651 1.175 2.207 -0.651 1.175 2.207 -0.029 0.011 -0.018 0.000
H25 -3.341 1.824 -0.368 -3.341 1.824 -0.368 0.074 -0.020 -0.027 0.000
H26 -2.891 0.785 0.986 -2.891 0.785 0.986 -0.017 0.012 0.004 0.000
H27 -3.337 2.470 1.276 -3.337 2.470 1.276 0.127 0.024 -0.017 0.000

Sum of the work: 1.999 eV. Energy above the relaxed shape: 2.444 eV

**OB(O)Cc1cccc(O)c1**

atom x y z x0 y0 z0 Fx Fy Fz work
O1 1.576 -0.863 -1.974 1.598 -0.844 -1.992 -0.210 -0.389 -0.030 -0.006
B2 1.621 0.481 -2.008 1.641 0.511 -1.941 0.759 0.464 1.035 0.049
O3 2.565 1.077 -2.832 2.488 1.106 -2.829 -1.249 0.004 0.560 0.049
C4 0.738 1.337 -0.923 0.750 1.362 -0.933 1.190 0.801 -1.319 0.024
C5 0.075 0.530 0.111 0.034 0.530 0.092 -3.522 -1.344 -3.458 0.105
C6 0.512 0.342 1.336 0.562 0.357 1.374 4.472 2.470 2.273 0.174
C7 -0.090 -0.419 2.268 -0.080 -0.463 2.293 -2.192 -3.841 2.714 0.107
C8 -1.262 -1.193 1.989 -1.252 -1.130 1.952 3.020 4.323 -3.766 0.221
C9 -1.741 -0.935 0.654 -1.777 -0.962 0.676 -3.853 -4.548 3.403 0.168
O10 -2.958 -1.562 0.196 -2.925 -1.577 0.270 0.318 -1.448 3.895 0.160
C11 -1.131 -0.234 -0.247 -1.139 -0.142 -0.249 3.835 3.954 -1.215 0.168
H12 0.990 -1.165 -1.265 0.989 -1.207 -1.346 0.155 0.004 -0.363 0.015
H13 2.446 2.026 -2.723 2.491 2.060 -2.762 0.345 -0.070 -0.255 0.012
H14 1.372 2.114 -0.462 1.379 2.105 -0.436 -0.004 -0.364 -0.070 0.001
H15 0.062 1.920 -1.559 0.023 1.927 -1.524 -0.447 -0.138 0.304 0.014
H16 1.467 0.894 1.643 1.474 0.870 1.651 -1.374 -0.822 -0.390 0.003
H17 0.365 -0.646 3.262 0.333 -0.589 3.283 -0.249 0.722 -0.937 0.015
H18 -1.696 -1.751 2.706 -1.753 -1.766 2.669 -1.557 -1.872 1.971 0.022
H19 -3.275 -2.155 1.027 -3.259 -2.119 0.988 0.977 2.107 -3.110 0.106
H20 -1.614 -0.038 -1.157 -1.577 -0.028 -1.232 -0.414 -0.012 -1.244 0.039

Sum of the work: 1.445 eV. Energy above the relaxed shape: 1.456 eV

**N#CC/C(=C/CCO)C1CC1**

atom x y z x0 y0 z0 Fx Fy Fz work
N1 4.061 0.256 -1.353 4.072 0.256 -1.304 0.365 0.170 -0.255 -0.004
C2 3.303 -0.054 -0.541 3.274 -0.057 -0.529 -0.875 -0.488 0.486 0.016
C3 2.264 -0.460 0.430 2.239 -0.440 0.437 -0.818 1.238 -0.181 0.022
C4 0.822 -0.229 -0.119 0.849 -0.220 -0.123 2.372 0.807 -0.021 0.036
C5 0.030 -1.265 -0.252 0.013 -1.260 -0.226 -1.266 -1.271 0.382 0.013
C6 -1.361 -1.296 -0.769 -1.380 -1.251 -0.776 -1.126 3.818 -0.431 0.098
C7 -2.437 -1.583 0.260 -2.398 -1.620 0.297 4.613 -1.414 2.991 0.171
O8 -2.411 -0.703 1.401 -2.414 -0.692 1.370 -1.231 0.247 -0.976 0.018
C9 0.603 1.161 -0.574 0.577 1.174 -0.570 -1.745 0.372 1.548 0.028
C10 0.598 2.282 0.442 0.602 2.289 0.447 -0.526 -1.128 0.407 -0.004
C11 -0.704 1.907 -0.217 -0.686 1.914 -0.230 1.805 0.624 -1.174 0.026
H12 2.386 -1.478 0.733 2.390 -1.483 0.710 0.249 -0.601 0.080 0.001
H13 2.375 0.190 1.308 2.389 0.169 1.330 0.121 -0.217 -0.116 0.002
H14 0.354 -2.217 0.142 0.367 -2.226 0.126 0.331 -0.245 0.008 0.003
H15 -1.470 -1.943 -1.595 -1.449 -1.994 -1.576 -0.020 -1.054 -0.829 0.019
H16 -1.637 -0.253 -1.190 -1.625 -0.282 -1.202 0.642 -1.522 0.468 0.023
H17 -3.362 -1.605 -0.133 -3.403 -1.609 -0.120 -3.141 0.268 -1.214 0.056
H18 -2.189 -2.591 0.670 -2.199 -2.631 0.668 -0.524 0.262 -0.345 -0.002
H19 -1.539 -0.645 1.768 -1.530 -0.671 1.745 0.668 -0.230 -0.040 0.006
H20 1.044 1.416 -1.488 1.032 1.424 -1.520 0.551 0.250 -1.248 0.018
H21 1.077 3.179 0.175 1.084 3.214 0.172 0.389 0.923 -0.319 0.018
H22 0.716 2.015 1.486 0.705 2.011 1.485 -0.030 -0.038 -0.081 0.000
H23 -1.419 1.388 0.346 -1.427 1.402 0.365 -0.792 -0.540 0.650 0.006
H24 -1.077 2.596 -0.972 -1.080 2.586 -0.976 -0.016 -0.231 0.211 0.001

Sum of the work: 0.571 eV. Energy above the relaxed shape: 0.566 eV

**OCC/C=C/C=C\C=C\c1ccco1**

atom x y z x0 y0 z0 Fx Fy Fz work
O1 -2.771 2.105 -2.668 -2.771 2.105 -2.668 0.002 -0.007 -0.017 0.000
C2 -2.253 3.416 -2.545 -2.253 3.416 -2.545 0.018 -0.012 -0.017 0.000
C3 -0.913 3.438 -1.815 -0.913 3.438 -1.815 -0.022 0.011 -0.004 0.000
C4 -1.060 2.971 -0.403 -1.060 2.971 -0.403 -0.035 0.053 0.013 0.000
C5 -0.612 1.792 0.056 -0.612 1.792 0.056 0.019 -0.032 -0.018 0.000
C6 -0.795 1.353 1.425 -0.795 1.353 1.425 0.011 -0.010 -0.006 0.000
C7 -0.351 0.191 1.957 -0.351 0.191 1.957 0.039 0.080 -0.291 0.000
C8 0.381 -0.840 1.262 0.381 -0.840 1.262 0.678 0.474 -3.464 0.000
C9 0.810 -1.959 1.879 0.810 -1.959 1.879 0.088 -0.029 -0.316 0.000
C10 1.541 -3.022 1.237 1.541 -3.022 1.237 0.011 -0.012 -0.034 0.000
C11 1.978 -3.255 -0.037 1.978 -3.255 -0.037 0.016 -0.023 0.024 0.000
C12 2.649 -4.514 -0.011 2.649 -4.514 -0.011 -0.020 0.039 0.007 0.000
C13 2.572 -4.956 1.269 2.572 -4.956 1.269 -0.014 0.029 -0.009 0.000
O14 1.903 -4.064 2.043 1.903 -4.064 2.043 0.000 -0.024 0.027 0.000
H15 -2.762 1.706 -1.794 -2.762 1.706 -1.794 0.003 -0.004 0.023 0.000
H16 -2.131 3.786 -3.561 -2.131 3.786 -3.561 0.000 0.003 0.002 0.000
H17 -2.966 4.068 -2.032 -2.966 4.068 -2.032 -0.012 0.013 0.015 0.000
H18 -0.526 4.459 -1.836 -0.526 4.459 -1.836 0.002 -0.003 0.004 0.000
H19 -0.211 2.799 -2.350 -0.211 2.799 -2.350 0.010 -0.007 -0.007 0.000
H20 -1.603 3.623 0.277 -1.603 3.623 0.277 0.009 -0.003 -0.010 0.000
H21 -0.073 1.145 -0.628 -0.073 1.145 -0.628 -0.023 0.035 0.023 0.000
H22 -1.334 2.033 2.073 -1.334 2.033 2.073 -0.010 0.015 0.012 0.000
H23 -0.555 0.005 3.004 -0.555 0.005 3.004 0.021 -0.050 0.005 0.000
H24 0.634 -0.680 -0.001 0.593 -0.706 0.210 -0.778 -0.559 4.020 0.447
H25 0.606 -2.104 2.933 0.606 -2.104 2.933 -0.024 0.044 0.016 0.000
H26 1.838 -2.608 -0.884 1.838 -2.608 -0.884 -0.002 -0.005 -0.001 0.000
H27 3.123 -5.020 -0.832 3.123 -5.020 -0.832 0.001 -0.007 -0.005 0.000
H28 2.923 -5.840 1.767 2.923 -5.840 1.767 0.007 -0.012 0.009 0.000

Sum of the work: 0.447 eV. Energy above the relaxed shape: 0.544 eV